Relaxed molecules, calculated positions (pm). Atoms in no particular order

24
C11H11ClS
H 256.2 -54.1 -340.3
H 83.1 183.6 -428.1
C -9.9 -124.5 321.2
H 75.6 -165.8 372.6
C -2.1 -90.4 186.7
S 162.6 28.0 -61.4
H -319.0 17.8 140.1
Cl -139.2 -147.9 557.2
C -241.1 -55.0 325.0
H 333.8 129.2 -183.2
C 132.8 87.5 -433.8
C -7.0 29.9 -101.8
C -111.3 1.7 -21.7
H -333.5 -41.8 379.5
C -129.2 -105.8 389.5
H 90.7 -108.3 134.4
H 182.4 216.2 -210.1
C -232.0 -21.8 190.7
C -112.6 -37.4 119.1
H -27.1 56.9 -204.7
H -209.1 12.0 -67.2
C 207.9 42.6 -333.3
H 119.8 30.0 -524.3
C 227.9 117.3 -205.9

Bonds of each atom but hydrogen, with their lengths:
C3: H4 108.0, C5 139.0, C15 138.7
C5: C3 139.0, H16 108.0, C19 140.0
S6: C12 174.4, C24 182.0
Cl8: C15 173.2
C9: H14 108.1, C15 138.8, C18 138.6
C11: H2 108.3, C22 133.3, H23 108.0
C12: S6 174.4, C13 134.5, H20 108.3
C13: C12 134.5, C19 146.1, H21 108.4
C15: C3 138.7, Cl8 173.2, C9 138.8
C18: H7 108.2, C9 138.6, C19 140.1
C19: C5 140.0, C13 146.1, C18 140.1
C22: H1 108.3, C11 133.3, C24 149.0
C24: S6 182.0, H10 109.0, H17 108.9, C22 149.0

Double bonds: C11=C22, C12=C13
Aromatic bonds: C3:C5, C3:C15, C5:C19, C9:C15, C9:C18, C18:C19

SMILES: C=CCS/C=C\c1ccc(Cl)cc1

Atoms in the order of the SMILES: C11, C22, C24, S6, C12, C13, C19, C18, C9, C15, Cl8, C3, C5


22
C10H10O2
C -376.2 -153.8 -122.6
C 167.8 20.6 150.8
O -112.8 -70.3 -193.3
O -40.5 -171.3 -5.1
H 107.9 -131.9 -143.7
C -134.9 -133.1 -92.7
C 104.7 121.2 -58.5
H 116.5 335.0 -66.6
C 94.2 -129.3 -35.9
H -273.4 -233.8 44.6
H -366.4 -98.9 -215.1
C -268.5 -179.5 -48.7
H 157.0 -204.2 11.5
C 193.8 146.4 204.0
H 182.5 -67.8 211.4
H -474.3 -186.9 -92.0
C 130.8 247.1 -5.5
H 195.8 357.7 166.6
C 123.1 7.1 19.5
C 175.2 259.8 125.7
H 228.8 155.8 305.8
H 68.9 110.6 -159.9

Bonds of each atom but hydrogen, with their lengths:
C1: H11 108.0, C12 133.1, H16 108.0
C2: C14 139.0, H15 108.2, C19 139.4
O3: C6 120.6
O4: C6 134.3, C9 144.4
C6: O3 120.6, O4 134.3, C12 148.1
C7: C17 139.1, C19 139.4, H22 108.1
C9: O4 144.4, H5 108.7, H13 108.6, C19 150.0
C12: C1 133.1, C6 148.1, H10 108.1
C14: C2 139.0, C20 139.1, H21 108.1
C17: C7 139.1, H8 108.0, C20 139.1
C19: C2 139.4, C7 139.4, C9 150.0
C20: C14 139.1, C17 139.1, H18 108.1

Double bonds: C1=C12, O3=C6
Aromatic bonds: C2:C14, C2:C19, C7:C17, C7:C19, C14:C20, C17:C20

SMILES: C=CC(=O)OCc1ccccc1

Atoms in the order of the SMILES: C1, C12, C6, O3, O4, C9, C19, C2, C14, C20, C17, C7